**Calculated proton affinities (gas phase, 298.15 K, machine-learned potential, ±2 kJ/mol)**

**C=CCN(C)C(=O)CCO**

ion formed	atom	proton affinity (kJ/mol)
C=CCN(C)C(=[OH+])CCO	O	944.7

**CC(=O)CC(=O)Nc1cccc(F)c1**

ion formed	atom	proton affinity (kJ/mol)
CC(=O)CC(=[OH+])Nc1cccc(F)c1	O	894.5

**CC(C)(C)c1ccc2cccc(C(=O)O)c2c1**

ion formed	atom	proton affinity (kJ/mol)
CC(C)(C)c1ccc2cccc(C(O)=[OH+])c2c1	O	855.6

**C#CCC1CCC(COC)C1=O**

ion formed	atom	proton affinity (kJ/mol)
C#CCC1CCC(COC)C1=[OH+]	O	889.2
C#CCC1CCC(C[OH+]C)C1=O	O	876.8

**CC(=O)Nc1ccncc1Br**

ion formed	atom	proton affinity (kJ/mol)
CC(=O)Nc1cc[nH+]cc1Br	N	944.9
CC(=[OH+])Nc1ccncc1Br	O	850.7

**C=Cc1ccc(C(=O)O)[nH]1**

ion formed	atom	proton affinity (kJ/mol)
C=Cc1ccc(C(O)=[OH+])[nH]1	O	858.4

**NC(=O)CCc1cccc(C(F)(F)F)c1**

ion formed	atom	proton affinity (kJ/mol)
NC(=[OH+])CCc1cccc(C(F)(F)F)c1	O	883.7

**NCC(O)CC(F)(F)F**

ion formed	atom	proton affinity (kJ/mol)
[NH3+]CC(O)CC(F)(F)F	N	911.5

**CC(=O)OCNCC(C)C**

ion formed	atom	proton affinity (kJ/mol)
CC(=O)OC[NH2+]CC(C)C	N	933.7

**CSCCc1cccc(C(F)(F)F)c1**

ion formed	atom	proton affinity (kJ/mol)
C[SH+]CCc1cccc(C(F)(F)F)c1	S	847.1